Relaxed molecules, computed positions (pm). Atoms in the order of the SMILES, hydrogens last

| atom | x (pm) | y (pm) | z (pm) |
| --- | --- | --- | --- |
| C1 | 2.0 | -133.1 | 465.7 |
| O2 | -101.0 | -181.5 | 381.2 |
| C3 | -114.2 | -122.7 | 260.2 |
| C4 | -217.3 | -172.2 | 179.3 |
| C5 | -238.8 | -119.0 | 54.4 |
| C6 | -159.0 | -14.1 | 4.8 |
| C7 | -183.6 | 43.4 | -128.2 |
| S8 | -300.6 | -11.2 | -229.0 |
| C9 | -95.0 | 157.2 | -173.7 |
| C10 | 45.4 | 113.0 | -209.2 |
| C11 | 155.5 | 188.0 | -168.0 |
| C12 | 285.0 | 151.0 | -202.3 |
| C13 | 302.6 | 37.3 | -278.9 |
| F14 | 427.3 | 0.3 | -312.5 |
| C15 | 196.1 | -39.6 | -322.0 |
| C16 | 67.4 | -0.9 | -286.7 |
| C17 | -56.5 | 33.5 | 87.0 |
| C18 | -33.3 | -19.5 | 213.4 |
| H19 | 100.0 | -146.2 | 419.7 |
| H20 | -13.4 | -27.8 | 489.8 |
| H21 | -3.8 | -192.3 | 556.4 |
| H22 | -278.7 | -252.5 | 217.5 |
| H23 | -318.4 | -157.3 | -7.9 |
| H24 | -89.9 | 233.4 | -95.7 |
| H25 | -142.0 | 202.5 | -260.8 |
| H26 | 140.2 | 276.8 | -108.0 |
| H27 | 370.9 | 208.4 | -170.9 |
| H28 | 214.3 | -127.6 | -381.8 |
| H29 | -16.9 | -60.1 | -319.8 |
| H30 | 8.6 | 112.5 | 52.6 |
| H31 | 47.1 | 20.1 | 273.2 |

Bonds of each atom but hydrogen, with their lengths:
C1: O2 141.7, H19 109.0, H20 109.1, H21 108.5
O2: C1 141.7, C3 135.2
C3: O2 135.2, C4 140.1, C18 139.2
C4: C3 140.1, C5 137.4, H22 108.1
C5: C4 137.4, C6 140.8, H23 108.1
C6: C5 140.8, C7 147.0, C17 139.7
C7: C6 147.0, S8 163.8, C9 151.2
S8: C7 163.8
C9: C7 151.2, C10 151.4, H24 109.2, H25 108.8
C10: C9 151.4, C11 139.4, C16 139.5
C11: C10 139.4, C12 139.0, H26 108.3
C12: C11 139.0, C13 138.2, H27 108.0
C13: C12 138.2, F14 134.3, C15 138.3
F14: C13 134.3
C15: C13 138.3, C16 139.0, H28 107.9
C16: C10 139.5, C15 139.0, H29 108.2
C17: C6 139.7, C18 139.0, H30 108.0
C18: C3 139.2, C17 139.0, H31 107.7

Double bond: C7=S8
Aromatic bonds: C3:C4, C3:C18, C4:C5, C5:C6, C6:C17, C10:C11, C10:C16, C11:C12, C12:C13, C13:C15, C15:C16, C17:C18

SMILES: COc1ccc(C(=S)Cc2ccc(F)cc2)cc1

| atom | x (pm) | y (pm) | z (pm) |
| --- | --- | --- | --- |
| C1 | 44.0 | -14.7 | 339.0 |
| O2 | 16.3 | 62.5 | 224.7 |
| C3 | 17.0 | -16.6 | 107.7 |
| C4 | -15.5 | 74.7 | -8.2 |
| C5 | -18.6 | 7.7 | -142.0 |
| C6 | -49.8 | 89.1 | -263.7 |
| N7 | 5.7 | -117.7 | -145.4 |
| O8 | -1.2 | -166.3 | -277.5 |
| H9 | 142.6 | -61.6 | 332.2 |
| H10 | 41.8 | 51.9 | 424.7 |
| H11 | -30.9 | -93.4 | 352.5 |
| H12 | -57.0 | -96.9 | 115.5 |
| H13 | 114.9 | -63.4 | 93.8 |
| H14 | 57.3 | 156.1 | -11.3 |
| H15 | -112.5 | 122.1 | 9.4 |
| H16 | -68.1 | 192.8 | -236.8 |
| H17 | -137.4 | 49.0 | -314.3 |
| H18 | 32.7 | 84.2 | -334.6 |
| H19 | 18.5 | -259.4 | -265.5 |

Bonds of each atom but hydrogen, with their lengths:
C1: O2 140.7, H9 109.4, H10 108.6, H11 109.5
O2: C1 140.7, C3 141.2
C3: O2 141.2, C4 151.1, H12 109.5, H13 109.4
C4: C3 151.1, C5 149.7, H14 109.2, H15 109.4
C5: C4 149.7, C6 149.7, N7 127.8
C6: C5 149.7, H16 108.7, H17 108.8, H18 108.9
N7: C5 127.8, O8 140.9
O8: N7 140.9, H19 95.9

Double bond: C5=N7

SMILES: COCC/C(C)=N/O